## Calculated conformers of C=CCC1=C[C@H]1C (gas phase, atoms numbered as in the SMILES, hydrogens last, machine-learned potential, ±0.4 kJ/mol)

{"conformer": "1", "shape": "C1-C2-C3-C4 121°; C2-C3-C4-C5 -2°", "delta_e_kj_per_mol": 0.0}
{"conformer": "2", "shape": "C1-C2-C3-C4 -121°; C2-C3-C4-C5 1°", "delta_e_kj_per_mol": 0.0}
{"conformer": "3", "shape": "C1-C2-C3-C4 123°; C2-C3-C4-C5 -121°", "delta_e_kj_per_mol": 1.0}
{"conformer": "4", "shape": "C1-C2-C3-C4 -117°; C2-C3-C4-C5 -114°", "delta_e_kj_per_mol": 1.1}
{"conformer": "5", "shape": "C1-C2-C3-C4 0°; C2-C3-C4-C5 0°", "delta_e_kj_per_mol": 1.4}